# Conformers (computed, isolated molecules, atoms numbered as in the SMILES, hydrogens last, ±0.4 kJ/mol)

## CSC/C=C\CC(=O)O

{"conformer": "1", "shape": "C1-S2-C3-C4 66°; S2-C3-C4-C5 -108°; C4-C5-C6-C7 121°; C5-C6-C7-O8 -4°; C6-C7-O9-H19 180°", "delta_e_kj_per_mol": 0.00}
{"conformer": "2", "shape": "C1-S2-C3-C4 65°; S2-C3-C4-C5 -114°; C4-C5-C6-C7 110°; C5-C6-C7-O8 -119°; C6-C7-O9-H19 -179°", "delta_e_kj_per_mol": 0.66}
{"conformer": "3", "shape": "C1-S2-C3-C4 66°; S2-C3-C4-C5 -108°; C4-C5-C6-C7 -135°; C5-C6-C7-O8 -8°; C6-C7-O9-H19 179°", "delta_e_kj_per_mol": 2.51}
{"conformer": "4", "shape": "C1-S2-C3-C4 56°; S2-C3-C4-C5 74°; C4-C5-C6-C7 -112°; C5-C6-C7-O8 -104°; C6-C7-O9-H19 1°", "delta_e_kj_per_mol": 5.85}
{"conformer": "5", "shape": "C1-S2-C3-C4 -176°; S2-C3-C4-C5 -90°; C4-C5-C6-C7 -91°; C5-C6-C7-O8 99°; C6-C7-O9-H19 177°", "delta_e_kj_per_mol": 6.38}

## CSC/C=C/CC(C)(C)C

{"conformer": "1", "shape": "C1-S2-C3-C4 71°; S2-C3-C4-C5 -110°; C4-C5-C6-C7 -110°; C5-C6-C7-C8 66°", "delta_e_kj_per_mol": 0.00}
{"conformer": "2", "shape": "C1-S2-C3-C4 -169°; S2-C3-C4-C5 -112°; C4-C5-C6-C7 -114°; C5-C6-C7-C8 62°", "delta_e_kj_per_mol": 5.95}

## CSC/C=C\CC(C)(C)C

{"conformer": "1", "shape": "C1-S2-C3-C4 66°; S2-C3-C4-C5 -110°; C4-C5-C6-C7 -105°; C5-C6-C7-C8 -176°", "delta_e_kj_per_mol": 0.00}
{"conformer": "2", "shape": "C1-S2-C3-C4 66°; S2-C3-C4-C5 -120°; C4-C5-C6-C7 139°; C5-C6-C7-C8 -58°", "delta_e_kj_per_mol": 2.96}
{"conformer": "3", "shape": "C1-S2-C3-C4 63°; S2-C3-C4-C5 -133°; C4-C5-C6-C7 122°; C5-C6-C7-C8 177°", "delta_e_kj_per_mol": 3.44}
{"conformer": "4", "shape": "C1-S2-C3-C4 -170°; S2-C3-C4-C5 -103°; C4-C5-C6-C7 -105°; C5-C6-C7-C8 66°", "delta_e_kj_per_mol": 6.07}
{"conformer": "5", "shape": "C1-S2-C3-C4 173°; S2-C3-C4-C5 117°; C4-C5-C6-C7 -106°; C5-C6-C7-C8 66°", "delta_e_kj_per_mol": 6.16}

## CSC/C=C/CC(C)=O

{"conformer": "1", "shape": "C1-S2-C3-C4 68°; S2-C3-C4-C5 -107°; C4-C5-C6-C7 -115°; C5-C6-C7-C8 -174°", "delta_e_kj_per_mol": 0.00}
{"conformer": "2", "shape": "C1-S2-C3-C4 -66°; S2-C3-C4-C5 116°; C4-C5-C6-C7 -107°; C5-C6-C7-C8 -52°", "delta_e_kj_per_mol": 5.97}
{"conformer": "3", "shape": "C1-S2-C3-C4 -68°; S2-C3-C4-C5 -10°; C4-C5-C6-C7 -120°; C5-C6-C7-C8 -180°", "delta_e_kj_per_mol": 6.47}
{"conformer": "4", "shape": "C1-S2-C3-C4 67°; S2-C3-C4-C5 -111°; C4-C5-C6-C7 -15°; C5-C6-C7-C8 -79°", "delta_e_kj_per_mol": 6.94}
{"conformer": "5", "shape": "C1-S2-C3-C4 -169°; S2-C3-C4-C5 -110°; C4-C5-C6-C7 -112°; C5-C6-C7-C8 83°", "delta_e_kj_per_mol": 8.41}

## CSC/C=C/CC(F)(F)F

{"conformer": "1", "shape": "C1-S2-C3-C4 65°; S2-C3-C4-C5 -113°; C4-C5-C6-C7 -116°; C5-C6-C7-F8 61°", "delta_e_kj_per_mol": 0.00}
{"conformer": "2", "shape": "C1-S2-C3-C4 -68°; S2-C3-C4-C5 113°; C4-C5-C6-C7 -119°; C5-C6-C7-F8 62°", "delta_e_kj_per_mol": 1.91}
{"conformer": "3", "shape": "C1-S2-C3-C4 71°; S2-C3-C4-C5 11°; C4-C5-C6-C7 117°; C5-C6-C7-F8 -61°", "delta_e_kj_per_mol": 6.24}
{"conformer": "4", "shape": "C1-S2-C3-C4 170°; S2-C3-C4-C5 113°; C4-C5-C6-C7 -118°; C5-C6-C7-F8 63°", "delta_e_kj_per_mol": 7.72}
{"conformer": "5", "shape": "C1-S2-C3-C4 75°; S2-C3-C4-C5 114°; C4-C5-C6-C7 -123°; C5-C6-C7-F8 -178°", "delta_e_kj_per_mol": 9.00}

## CSC/C=C/CC1CC1

{"conformer": "1", "shape": "C1-S2-C3-C4 65°; S2-C3-C4-C5 -113°; C4-C5-C6-C7 -118°; C5-C6-C7-C8 151°", "delta_e_kj_per_mol": 0.00}
{"conformer": "2", "shape": "C1-S2-C3-C4 67°; S2-C3-C4-C5 -112°; C4-C5-C6-C7 -120°; C5-C6-C7-C8 -153°", "delta_e_kj_per_mol": 0.07}
{"conformer": "3", "shape": "C1-S2-C3-C4 66°; S2-C3-C4-C5 -115°; C4-C5-C6-C7 119°; C5-C6-C7-C8 153°", "delta_e_kj_per_mol": 0.78}
{"conformer": "4", "shape": "C1-S2-C3-C4 69°; S2-C3-C4-C5 -112°; C4-C5-C6-C7 -106°; C5-C6-C7-C8 -23°", "delta_e_kj_per_mol": 2.46}
{"conformer": "5", "shape": "C1-S2-C3-C4 67°; S2-C3-C4-C5 -112°; C4-C5-C6-C7 111°; C5-C6-C7-C8 31°", "delta_e_kj_per_mol": 4.52}